# Conformers, computed (gas phase, atoms numbered as in the SMILES, hydrogens last, from a machine-learned potential, ±0.4 kJ/mol)

## CSC(=O)CC(=O)c1ccccc1

conformer  shape                                                                  energy above the lowest (kJ/mol)
1          C1-S2-C3-O4 -1°; S2-C3-C5-C6 -60°; C3-C5-C6-O7 112°; C5-C6-C8-C9 -4°   0.00
2          C1-S2-C3-O4 2°; S2-C3-C5-C6 66°; C3-C5-C6-O7 -109°; C5-C6-C8-C9 180°   0.03
3          C1-S2-C3-O4 -1°; S2-C3-C5-C6 148°; C3-C5-C6-O7 115°; C5-C6-C8-C9 176°  1.71
4          C1-S2-C3-O4 3°; S2-C3-C5-C6 95°; C3-C5-C6-O7 -4°; C5-C6-C8-C9 1°       4.30

## CC[C@@H](O)/C=C\c1ccc(C(F)(F)F)cc1

conformer  shape                                                                                          energy above the lowest (kJ/mol)
1          C1-C2-C3-O4 63°; C2-C3-O4-H23 -178°; C2-C3-C5-C6 111°; C5-C6-C7-C8 142°; C9-C10-C11-F12 -170°  0.00
2          C1-C2-C3-O4 171°; C2-C3-O4-H23 73°; C2-C3-C5-C6 146°; C5-C6-C7-C8 36°; C9-C10-C11-F12 45°      1.35
3          C1-C2-C3-O4 -63°; C2-C3-O4-H23 -178°; C2-C3-C5-C6 111°; C5-C6-C7-C8 -39°; C9-C10-C11-F12 13°   3.29
4          C1-C2-C3-O4 172°; C2-C3-O4-H23 171°; C2-C3-C5-C6 114°; C5-C6-C7-C8 -129°; C9-C10-C11-F12 68°   3.66
5          C1-C2-C3-O4 62°; C2-C3-O4-H23 -60°; C2-C3-C5-C6 106°; C5-C6-C7-C8 90°; C9-C10-C11-F12 -35°     10.80

## C[C@@H](O)[C@@H]1C[C@@H](C(=O)Oc2ccccc2)CCN[C@H]1C(N)=O

conformer  shape                                                                                                                                                           energy above the lowest (kJ/mol)
1          C1-C2-O3-H27 73°; C1-C2-C4-C5 83°; C5-C6-C7-O8 130°; C6-C7-O9-C10 173°; C7-O9-C10-C11 84°; hydrogen bond O3-H···O22 1.75 Å                                      0.00
2          C1-C2-O3-H27 -155°; C1-C2-C4-C5 -52°; C5-C6-C7-O8 24°; C6-C7-O9-C10 -176°; C7-O9-C10-C11 77°; hydrogen bond O3-H···O22 1.92 Å; hydrogen bond N18-H···O8 2.22 Å  1.11
3          C1-C2-O3-H27 -151°; C1-C2-C4-C5 -37°; C5-C6-C7-O8 109°; C6-C7-O9-C10 178°; C7-O9-C10-C11 -55°; hydrogen bond O3-H···O22 2.05 Å                                  13.44
4          C1-C2-O3-H27 -62°; C1-C2-C4-C5 -52°; C5-C6-C7-O8 111°; C6-C7-O9-C10 177°; C7-O9-C10-C11 -56°                                                                    15.38
5          C1-C2-O3-H27 -65°; C1-C2-C4-C5 -58°; C5-C6-C7-O8 38°; C6-C7-O9-C10 -175°; C7-O9-C10-C11 60°                                                                     21.89

## COCCC(=S)OCS

conformer  shape                                                                                     energy above the lowest (kJ/mol)
1          C1-O2-C3-C4 -175°; O2-C3-C4-C5 63°; C3-C4-C5-S6 59°; C4-C5-O7-C8 179°; C5-O7-C8-S9 83°    0.00
2          C1-O2-C3-C4 175°; O2-C3-C4-C5 -63°; C3-C4-C5-S6 -62°; C4-C5-O7-C8 180°; C5-O7-C8-S9 83°   1.39
3          C1-O2-C3-C4 180°; O2-C3-C4-C5 179°; C3-C4-C5-S6 94°; C4-C5-O7-C8 176°; C5-O7-C8-S9 -82°   1.92
4          C1-O2-C3-C4 68°; O2-C3-C4-C5 52°; C3-C4-C5-S6 -118°; C4-C5-O7-C8 -178°; C5-O7-C8-S9 -83°  2.86
5          C1-O2-C3-C4 179°; O2-C3-C4-C5 176°; C3-C4-C5-S6 87°; C4-C5-O7-C8 174°; C5-O7-C8-S9 -78°   6.15

19
COCCC(=S)OCS conformer 1, 0.00 kJ/mol
C -2.9594 0.8844 0.1406
O -1.7408 0.2663 0.4853
C -0.8119 1.1992 0.9863
C 0.4954 0.4699 1.2130
C 1.0588 -0.0650 -0.0765
S 1.4444 0.8728 -1.3576
O 1.1904 -1.3865 -0.0114
C 1.7017 -2.0811 -1.1541
S 3.4926 -2.0875 -1.2571
H -3.4180 1.3647 1.0103
H -3.6228 0.1091 -0.2305
H -2.8103 1.6371 -0.6387
H -0.6642 2.0139 0.2697
H -1.1693 1.6253 1.9306
H 1.2194 1.1622 1.6423
H 0.3432 -0.3583 1.9026
H 1.3871 -3.1094 -1.0146
H 1.2702 -1.6548 -2.0546
H 3.5937 -0.8623 -1.7858

19
COCCC(=S)OCS conformer 2, 1.39 kJ/mol
C 0.4077 -2.7995 0.5607
O 0.2092 -1.4248 0.7959
C 1.4138 -0.7025 0.7094
C 1.0760 0.7676 0.8478
C 0.1966 1.2372 -0.2802
S 0.6516 1.2139 -1.8497
O -0.9698 1.6724 0.1862
C -1.9390 2.1652 -0.7468
S -2.9179 0.8825 -1.5283
H 1.0942 -3.2308 1.2960
H 0.8117 -2.9717 -0.4411
H -0.5598 -3.2846 0.6468
H 2.1011 -1.0038 1.5084
H 1.9010 -0.8823 -0.2550
H 1.9983 1.3475 0.8251
H 0.5655 0.9415 1.7933
H -1.4372 2.7702 -1.4964
H -2.6188 2.7619 -0.1487
H -1.9840 0.5403 -2.4234

19
COCCC(=S)OCS conformer 3, 1.92 kJ/mol
C 2.7580 -1.4759 1.4502
O 2.3794 -0.2985 0.7740
C 0.9853 -0.2333 0.5962
C 0.6809 1.0669 -0.1335
C -0.7925 1.1825 -0.3812
S -1.8293 1.9739 0.6000
O -1.1234 0.5063 -1.4836
C -2.5047 0.4236 -1.8475
S -3.4109 -0.8485 -0.9645
H 2.2963 -1.5276 2.4406
H 3.8380 -1.4523 1.5589
H 2.4712 -2.3660 0.8824
H 0.6314 -1.0898 0.0106
H 0.4724 -0.2468 1.5650
H 1.0133 1.9045 0.4726
H 1.2111 1.0673 -1.0852
H -2.9734 1.3927 -1.7024
H -2.4994 0.1419 -2.8946
H -3.6036 -0.1209 0.1420

19
COCCC(=S)OCS conformer 4, 2.86 kJ/mol
C -1.5462 -2.2780 -0.3664
O -0.6985 -1.4666 -1.1530
C -1.1669 -0.1461 -1.2887
C -1.1198 0.6490 0.0171
C 0.2426 0.5904 0.6436
S 0.5496 -0.0507 2.1122
O 1.1432 1.1200 -0.1822
C 2.5186 1.1223 0.2123
S 2.9633 2.4790 1.2985
H -1.1702 -3.2936 -0.4427
H -1.5382 -1.9772 0.6838
H -2.5737 -2.2459 -0.7429
H -2.1956 -0.1425 -1.6664
H -0.5226 0.3235 -2.0277
H -1.3522 1.6920 -0.2094
H -1.8475 0.2848 0.7358
H 2.7580 0.1697 0.6757
H 3.0717 1.2606 -0.7101
H 2.4844 1.9093 2.4106

## C[Si](C)(C)c1c(C(F)(F)Br)nc(Nc2csnn2)c2c1C[C@@H](F)O2

conformer  shape                                                                           energy above the lowest (kJ/mol)
1          C1-Si2-C5-C6 168°; C5-C6-C7-F8 23°; N11-C12-N13-C14 2°; C12-N13-C14-C15 -1°     0.00
2          C1-Si2-C5-C6 -156°; C5-C6-C7-F8 -31°; N11-C12-N13-C14 -1°; C12-N13-C14-C15 0°   3.72
3          C1-Si2-C5-C6 -19°; C5-C6-C7-F8 165°; N11-C12-N13-C14 0°; C12-N13-C14-C15 1°     3.86
4          C1-Si2-C5-C6 80°; C5-C6-C7-F8 -141°; N11-C12-N13-C14 -139°; C12-N13-C14-C15 1°  21.44
5          C1-Si2-C5-C6 86°; C5-C6-C7-F8 -22°; N11-C12-N13-C14 143°; C12-N13-C14-C15 0°    24.24

## CCc1cc(C(F)(F)F)cc(OC(C)=O)n1

conformer  shape                                                                              energy above the lowest (kJ/mol)
1          C1-C2-C3-C4 -111°; C4-C5-C6-F7 171°; C10-C11-O12-C13 73°; C11-O12-C13-C14 179°     0.00
2          C1-C2-C3-C4 -110°; C4-C5-C6-F7 81°; C10-C11-O12-C13 60°; C11-O12-C13-C14 -179°     0.11
3          C1-C2-C3-C4 -111°; C4-C5-C6-F7 -158°; C10-C11-O12-C13 -64°; C11-O12-C13-C14 -180°  0.17
4          C1-C2-C3-C4 109°; C4-C5-C6-F7 -163°; C10-C11-O12-C13 -142°; C11-O12-C13-C14 27°    11.61